Conformers, computed (isolated molecules, atoms numbered as in the SMILES, hydrogens last, machine-learned potential, ±0.004 eV)

NC(=O)[C@H]1SCCC[C@H](Cl)[C@H]1S(N)(=O)=O

conformer	shape	energy above the lowest (eV)
1	H16-N1-C2-O3 10°; N1-C2-C4-S5 28°; C9-C11-S12-N13 -123°; C11-S12-N13-H27 72°; hydrogen bond N13-H···O3 2.20 Å	0.000
2	H16-N1-C2-O3 9°; N1-C2-C4-S5 28°; C9-C11-S12-N13 -85°; C11-S12-N13-H27 -90°	0.073
3	H16-N1-C2-O3 169°; N1-C2-C4-S5 59°; C9-C11-S12-N13 43°; C11-S12-N13-H27 81°; hydrogen bond N13-H···O3 2.05 Å	0.073
4	H16-N1-C2-O3 -178°; N1-C2-C4-S5 39°; C9-C11-S12-N13 29°; C11-S12-N13-H27 -141°; hydrogen bond N13-H···O3 2.24 Å	0.087
5	H16-N1-C2-O3 2°; N1-C2-C4-S5 20°; C9-C11-S12-N13 34°; C11-S12-N13-H27 82°; hydrogen bond N13-H···O3 2.16 Å	0.111

NC(=O)[C@H]1SCCC[C@H](Cl)[C@@H]1S(N)(=O)=O

conformer	shape	energy above the lowest (eV)
1	H16-N1-C2-O3 -4°; N1-C2-C4-S5 80°; C9-C11-S12-N13 121°; C11-S12-N13-H27 -163°; hydrogen bond N13-H···O3 2.12 Å	0.000
2	H16-N1-C2-O3 -163°; N1-C2-C4-S5 91°; C9-C11-S12-N13 69°; C11-S12-N13-H27 102°	0.040
3	H16-N1-C2-O3 -13°; N1-C2-C4-S5 128°; C9-C11-S12-N13 28°; C11-S12-N13-H27 130°	0.078
4	H16-N1-C2-O3 -175°; N1-C2-C4-S5 -34°; C9-C11-S12-N13 160°; C11-S12-N13-H27 48°; hydrogen bond N13-H···O3 2.13 Å	0.084

NC(=O)[C@H]1SCCC[C@@H](Cl)[C@H]1S(N)(=O)=O

conformer	shape	energy above the lowest (eV)
1	H16-N1-C2-O3 -162°; N1-C2-C4-S5 -10°; C9-C11-S12-N13 69°; C11-S12-N13-H27 48°; hydrogen bond N13-H···O3 2.01 Å	0.000
2	H16-N1-C2-O3 9°; N1-C2-C4-S5 8°; C9-C11-S12-N13 -127°; C11-S12-N13-H27 75°; hydrogen bond N13-H···O3 2.02 Å	0.009
3	H16-N1-C2-O3 10°; N1-C2-C4-S5 26°; C9-C11-S12-N13 -91°; C11-S12-N13-H27 -66°	0.022
4	H16-N1-C2-O3 -13°; N1-C2-C4-S5 145°; C9-C11-S12-N13 -156°; C11-S12-N13-H27 102°; hydrogen bond N1-H···O14 2.02 Å	0.025
5	H16-N1-C2-O3 169°; N1-C2-C4-S5 24°; C9-C11-S12-N13 -91°; C11-S12-N13-H27 107°	0.077

NC(=O)[C@H]1SCCC[C@@H](Cl)[C@@H]1S(N)(=O)=O

conformer	shape	energy above the lowest (eV)
1	H16-N1-C2-O3 3°; N1-C2-C4-S5 45°; C9-C11-S12-N13 132°; C11-S12-N13-H27 -78°; hydrogen bond N13-H···O3 1.97 Å	0.000
2	H16-N1-C2-O3 3°; N1-C2-C4-S5 51°; C9-C11-S12-N13 89°; C11-S12-N13-H27 139°	0.008
3	H16-N1-C2-O3 -178°; N1-C2-C4-S5 -46°; C9-C11-S12-N13 161°; C11-S12-N13-H27 -77°; hydrogen bond N13-H···O3 2.06 Å	0.052
4	H16-N1-C2-O3 172°; N1-C2-C4-S5 51°; C9-C11-S12-N13 -27°; C11-S12-N13-H27 101°	0.083
5	H16-N1-C2-O3 -176°; N1-C2-C4-S5 18°; C9-C11-S12-N13 163°; C11-S12-N13-H27 -97°	0.094

NC(=O)[C@H]1SCCCCC[C@H]1/C=N/O

conformer	shape	energy above the lowest (eV)
1	H15-N1-C2-O3 3°; N1-C2-C4-S5 37°; C10-C11-C12-N13 -126°; C12-N13-O14-H30 -179°	0.000
2	H15-N1-C2-O3 -5°; N1-C2-C4-S5 30°; C10-C11-C12-N13 -118°; C12-N13-O14-H30 -179°	0.055
3	H15-N1-C2-O3 7°; N1-C2-C4-S5 40°; C10-C11-C12-N13 1°; C12-N13-O14-H30 -180°	0.089

NC(=O)[C@H]1SCCCCC[C@H]1/C=N\O

conformer	shape	energy above the lowest (eV)
1	H15-N1-C2-O3 171°; N1-C2-C4-S5 51°; C10-C11-C12-N13 -151°; C12-N13-O14-H30 179°	0.000
2	H15-N1-C2-O3 -179°; N1-C2-C4-S5 -17°; C10-C11-C12-N13 -151°; C12-N13-O14-H30 -180°	0.013
3	H15-N1-C2-O3 168°; N1-C2-C4-S5 45°; C10-C11-C12-N13 -65°; C12-N13-O14-H30 -176°	0.014
4	H15-N1-C2-O3 -176°; N1-C2-C4-S5 0°; C10-C11-C12-N13 -81°; C12-N13-O14-H30 -176°	0.037
5	H15-N1-C2-O3 8°; N1-C2-C4-S5 58°; C10-C11-C12-N13 -154°; C12-N13-O14-H30 178°	0.040